Enthalpies of homolysis (computed, gas phase, 298.15 K, ±0.5 kcal/mol):

C#Cc1nc2ccc(N(C)C)cc2[nH]1

{"bond": "C-C", "radicals_formed": "[C]#C + CN(C)c1ccc2n[c][nH]c2c1", "enthalpy_of_homolysis_kcal_per_mol": 142.0}
{"bond": "C-N", "radicals_formed": "C#Cc1nc2cc[c]cc2[nH]1 + C[N]C", "enthalpy_of_homolysis_kcal_per_mol": 94.1}
{"bond": "C-N", "radicals_formed": "C#Cc1nc2ccc([N]C)cc2[nH]1 + [CH3]", "enthalpy_of_homolysis_kcal_per_mol": 67.7}
{"bond": "C-H", "radicals_formed": "[C]#Cc1nc2ccc(N(C)C)cc2[nH]1 + [H]", "enthalpy_of_homolysis_kcal_per_mol": 123.3}
{"bond": "C-H", "radicals_formed": "C#Cc1nc2[c]cc(N(C)C)cc2[nH]1 + [H]", "enthalpy_of_homolysis_kcal_per_mol": 114.3}
{"bond": "C-H", "radicals_formed": "C#Cc1nc2c[c]c(N(C)C)cc2[nH]1 + [H]", "enthalpy_of_homolysis_kcal_per_mol": 111.3}
{"bond": "C-H", "radicals_formed": "C#Cc1nc2ccc(N([CH2])C)cc2[nH]1 + [H]", "enthalpy_of_homolysis_kcal_per_mol": 89.8}
{"bond": "C-H", "radicals_formed": "C#Cc1nc2ccc(N(C)C)[c]c2[nH]1 + [H]", "enthalpy_of_homolysis_kcal_per_mol": 112.6}
{"bond": "N-H", "radicals_formed": "C#CC1=Nc2ccc(N(C)C)cc2[N]1 + [H]", "enthalpy_of_homolysis_kcal_per_mol": 89.1}

S=C(CS)OCCl

{"bond": "C-C", "radicals_formed": "S=[C]OCCl + [CH2]S", "enthalpy_of_homolysis_kcal_per_mol": 83.4}
{"bond": "C-S", "radicals_formed": "[CH2]C(=S)OCCl + [SH]", "enthalpy_of_homolysis_kcal_per_mol": 61.8}
{"bond": "C-O", "radicals_formed": "S=[C]CS + [O]CCl", "enthalpy_of_homolysis_kcal_per_mol": 91.7}
{"bond": "C-O", "radicals_formed": "[O]C(=S)CS + [CH2]Cl", "enthalpy_of_homolysis_kcal_per_mol": 61.5}
{"bond": "C-Cl", "radicals_formed": "[CH2]OC(=S)CS + [Cl]", "enthalpy_of_homolysis_kcal_per_mol": 81.4}
{"bond": "C-H", "radicals_formed": "S=C([CH]S)OCCl + [H]", "enthalpy_of_homolysis_kcal_per_mol": 80.1}
{"bond": "S-H", "radicals_formed": "[S]CC(=S)OCCl + [H]", "enthalpy_of_homolysis_kcal_per_mol": 87.7}
{"bond": "C-H", "radicals_formed": "S=C(CS)O[CH]Cl + [H]", "enthalpy_of_homolysis_kcal_per_mol": 98.1}

C=CC(NC=CCN)P(C)C

{"bond": "C-C", "radicals_formed": "[CH]=C + CP(C)[CH]NC=CCN", "enthalpy_of_homolysis_kcal_per_mol": 87.6}
{"bond": "C-N", "radicals_formed": "C=C[CH]P(C)C + [NH]C=CCN", "enthalpy_of_homolysis_kcal_per_mol": 54.0}
{"bond": "C-N", "radicals_formed": "C=CC([NH])P(C)C + [CH]=CCN", "enthalpy_of_homolysis_kcal_per_mol": 97.1}
{"bond": "C-C", "radicals_formed": "[CH]=CNC(C=C)P(C)C + [CH2]N", "enthalpy_of_homolysis_kcal_per_mol": 95.6}
{"bond": "C-N", "radicals_formed": "[CH2]C=CNC(C=C)P(C)C + [NH2]", "enthalpy_of_homolysis_kcal_per_mol": 68.3}
{"bond": "C-P", "radicals_formed": "C=C[CH]NC=CCN + C[P]C", "enthalpy_of_homolysis_kcal_per_mol": 47.3}
{"bond": "C-P", "radicals_formed": "C=CC(NC=CCN)[P]C + [CH3]", "enthalpy_of_homolysis_kcal_per_mol": 74.8}
{"bond": "C-H", "radicals_formed": "[CH]=CC(NC=CCN)P(C)C + [H]", "enthalpy_of_homolysis_kcal_per_mol": 111.5}
{"bond": "C-H", "radicals_formed": "C=[C]C(NC=CCN)P(C)C + [H]", "enthalpy_of_homolysis_kcal_per_mol": 108.5}
{"bond": "C-H", "radicals_formed": "C=C[C](NC=CCN)P(C)C + [H]", "enthalpy_of_homolysis_kcal_per_mol": 74.5}
{"bond": "N-H", "radicals_formed": "C=CC([N]C=CCN)P(C)C + [H]", "enthalpy_of_homolysis_kcal_per_mol": 82.1}
{"bond": "C-H", "radicals_formed": "C=CC(N[C]=CCN)P(C)C + [H]", "enthalpy_of_homolysis_kcal_per_mol": 106.7}
{"bond": "C-H", "radicals_formed": "C=CC(NC=[C]CN)P(C)C + [H]", "enthalpy_of_homolysis_kcal_per_mol": 110.2}
{"bond": "C-H", "radicals_formed": "C=CC(NC=C[CH]N)P(C)C + [H]", "enthalpy_of_homolysis_kcal_per_mol": 79.7}
{"bond": "N-H", "radicals_formed": "C=CC(NC=CC[NH])P(C)C + [H]", "enthalpy_of_homolysis_kcal_per_mol": 100.7}
{"bond": "C-H", "radicals_formed": "[CH2]P(C)C(C=C)NC=CCN + [H]", "enthalpy_of_homolysis_kcal_per_mol": 98.5}

CC(=O)Nc1cccnc1C=[N+]=[N-]

{"bond": "C-C", "radicals_formed": "[CH3] + [N-]=[N+]=Cc1ncccc1N[C]=O", "enthalpy_of_homolysis_kcal_per_mol": 88.4}
{"bond": "C-N", "radicals_formed": "C[C]=O + [N-]=[N+]=Cc1ncccc1[NH]", "enthalpy_of_homolysis_kcal_per_mol": 76.9}
{"bond": "C-N", "radicals_formed": "CC([NH])=O + [N-]=[N+]=Cc1[c]cccn1", "enthalpy_of_homolysis_kcal_per_mol": 108.2}
{"bond": "C-C", "radicals_formed": "CC(=O)Nc1[c]nccc1 + [CH]=[N+]=[N-]", "enthalpy_of_homolysis_kcal_per_mol": 98.5}
{"bond": "C-H", "radicals_formed": "[CH2]C(=O)Nc1cccnc1C=[N+]=[N-] + [H]", "enthalpy_of_homolysis_kcal_per_mol": 98.0}
{"bond": "N-H", "radicals_formed": "CC(=O)[N]c1cccnc1C=[N+]=[N-] + [H]", "enthalpy_of_homolysis_kcal_per_mol": 90.0}
{"bond": "C-H", "radicals_formed": "CC(=O)Nc1[c]ccnc1C=[N+]=[N-] + [H]", "enthalpy_of_homolysis_kcal_per_mol": 113.1}
{"bond": "C-H", "radicals_formed": "CC(=O)Nc1c[c]cnc1C=[N+]=[N-] + [H]", "enthalpy_of_homolysis_kcal_per_mol": 113.9}
{"bond": "C-H", "radicals_formed": "CC(=O)Nc1cc[c]nc1C=[N+]=[N-] + [H]", "enthalpy_of_homolysis_kcal_per_mol": 108.2}
{"bond": "C-H", "radicals_formed": "CC(=O)Nc1cccnc1[C]=[N+]=[N-] + [H]", "enthalpy_of_homolysis_kcal_per_mol": 90.6}